Calculated positions (Å), relaxed positions (Å), forces (kJ/mol/Å, ±0.9) and work on the way back, half of force times distance (kJ/mol), distorted molecules. Atoms in the order of the SMILES, hydrogens last

**N[C@H](S)C[C@@H]1CO1**

| atom | x (Å) | y (Å) | z (Å) | x0 (Å) | y0 (Å) | z0 (Å) | Fx (kJ/mol/Å) | Fy (kJ/mol/Å) | Fz (kJ/mol/Å) | work (kJ/mol) |
| --- | --- | --- | --- | --- | --- | --- | --- | --- | --- | --- |
| N1 | 1.666 | -0.087 | 1.852 | 1.666 | -0.087 | 1.852 | -2.6 | -2.9 | -2.7 | 0.0 |
| C2 | 0.764 | 0.478 | 0.879 | 0.764 | 0.478 | 0.879 | -5.8 | 3.8 | 5.9 | 0.0 |
| S3 | -0.368 | 1.690 | 1.695 | -0.368 | 1.690 | 1.695 | 0.2 | 1.4 | -0.3 | 0.0 |
| C4 | 0.012 | -0.644 | 0.180 | 0.012 | -0.644 | 0.180 | -230.3 | 204.0 | 138.4 | 0.0 |
| C5 | -0.921 | -0.146 | -0.882 | -0.921 | -0.146 | -0.882 | -4.1 | 4.1 | 3.4 | 0.0 |
| C6 | -0.956 | -0.741 | -2.215 | -0.956 | -0.741 | -2.215 | 0.4 | -0.4 | 0.6 | 0.0 |
| O7 | -0.288 | 0.505 | -1.992 | -0.288 | 0.505 | -1.992 | -0.3 | -0.8 | 0.8 | 0.0 |
| H8 | 2.193 | 0.637 | 2.320 | 2.193 | 0.637 | 2.320 | 2.1 | 1.5 | 0.8 | 0.0 |
| H9 | 1.156 | -0.600 | 2.560 | 1.156 | -0.600 | 2.560 | -0.3 | 0.5 | -0.2 | 0.0 |
| H10 | 1.344 | 1.034 | 0.146 | 1.344 | 1.034 | 0.146 | 0.5 | 0.1 | -0.5 | 0.0 |
| H11 | -0.837 | 2.277 | 0.586 | -0.837 | 2.277 | 0.586 | 0.7 | 0.1 | 0.4 | 0.0 |
| H12 | -0.553 | -1.216 | 0.921 | -0.553 | -1.216 | 0.921 | -3.6 | 4.8 | 1.9 | 0.0 |
| H13 | 0.697 | -1.252 | -0.231 | 0.756 | -1.305 | -0.268 | 244.1 | -216.4 | -147.2 | 15.7 |
| H14 | -1.813 | 0.362 | -0.536 | -1.813 | 0.362 | -0.536 | -1.7 | 1.2 | -0.5 | 0.0 |
| H15 | -0.301 | -1.574 | -2.435 | -0.301 | -1.574 | -2.435 | 0.6 | -0.2 | -0.8 | 0.0 |
| H16 | -1.857 | -0.672 | -2.810 | -1.857 | -0.672 | -2.810 | 0.3 | -0.8 | 0.2 | 0.0 |

Sum of the work: 15.7 kJ/mol. Energy above the relaxed shape: 14.4 kJ/mol

**O/C=C\F**

| atom | x (Å) | y (Å) | z (Å) | x0 (Å) | y0 (Å) | z0 (Å) | Fx (kJ/mol/Å) | Fy (kJ/mol/Å) | Fz (kJ/mol/Å) | work (kJ/mol) |
| --- | --- | --- | --- | --- | --- | --- | --- | --- | --- | --- |
| O1 | 0.501 | 1.298 | 0.901 | 0.538 | 1.101 | 0.899 | 43.2 | -241.4 | -539.5 | 25.1 |
| C2 | -0.039 | -0.043 | 0.505 | -0.101 | -0.062 | 0.624 | -114.0 | 325.1 | 1041.0 | 62.4 |
| C3 | -0.262 | -0.503 | -0.628 | -0.263 | -0.568 | -0.592 | -185.6 | -572.4 | -384.0 | 11.8 |
| F4 | 0.254 | 0.027 | -1.669 | 0.237 | 0.103 | -1.657 | 125.4 | 188.4 | -313.5 | 4.2 |
| H5 | 0.856 | 1.553 | -0.091 | 0.837 | 1.483 | 0.068 | -96.4 | -22.3 | 362.8 | 30.5 |
| H6 | -0.592 | -0.532 | 1.490 | -0.486 | -0.570 | 1.492 | 173.4 | 115.4 | -278.0 | 6.7 |
| H7 | -0.698 | -1.550 | -0.904 | -0.763 | -1.488 | -0.835 | 54.0 | 207.1 | 111.2 | 8.5 |

Sum of the work: 149.3 kJ/mol. Energy above the relaxed shape: 155.6 kJ/mol

**CC/C=C/C=C/OC**

| atom | x (Å) | y (Å) | z (Å) | x0 (Å) | y0 (Å) | z0 (Å) | Fx (kJ/mol/Å) | Fy (kJ/mol/Å) | Fz (kJ/mol/Å) | work (kJ/mol) |
| --- | --- | --- | --- | --- | --- | --- | --- | --- | --- | --- |
| C1 | -2.066 | -1.849 | -2.291 | -2.066 | -1.849 | -2.291 | -117.0 | 189.7 | 27.9 | 0.0 |
| C2 | -0.574 | -1.553 | -2.156 | -0.574 | -1.553 | -2.156 | -6.3 | 12.4 | -1.2 | 0.0 |
| C3 | -0.221 | -1.033 | -0.799 | -0.221 | -1.033 | -0.799 | 1.1 | -0.9 | 1.8 | 0.0 |
| C4 | 0.301 | 0.177 | -0.561 | 0.301 | 0.177 | -0.561 | 0.5 | -0.1 | -4.3 | 0.0 |
| C5 | 0.627 | 0.685 | 0.759 | 0.627 | 0.685 | 0.759 | 0.0 | -0.4 | 2.0 | 0.0 |
| C6 | 1.148 | 1.910 | 0.923 | 1.148 | 1.910 | 0.923 | 1.1 | 2.0 | 0.2 | 0.0 |
| O7 | 1.501 | 2.513 | 2.080 | 1.501 | 2.513 | 2.080 | -0.2 | 0.2 | -2.6 | 0.0 |
| C8 | 1.296 | 1.755 | 3.256 | 1.296 | 1.755 | 3.256 | -0.2 | 0.9 | 2.2 | 0.0 |
| H9 | -2.386 | -2.573 | -1.541 | -2.386 | -2.573 | -1.541 | -5.7 | 7.7 | 2.3 | 0.0 |
| H10 | -2.710 | -0.851 | -2.135 | -2.651 | -0.941 | -2.148 | 135.0 | -213.0 | -33.0 | 13.8 |
| H11 | -2.299 | -2.258 | -3.274 | -2.299 | -2.258 | -3.274 | -4.7 | 8.6 | 1.8 | 0.0 |
| H12 | -0.011 | -2.469 | -2.354 | -0.011 | -2.469 | -2.354 | -1.7 | -2.4 | 0.0 | 0.0 |
| H13 | -0.268 | -0.825 | -2.910 | -0.268 | -0.825 | -2.910 | -0.3 | -1.8 | 1.1 | 0.0 |
| H14 | -0.428 | -1.688 | 0.043 | -0.428 | -1.688 | 0.043 | -0.3 | 0.2 | 0.1 | 0.0 |
| H15 | 0.505 | 0.833 | -1.402 | 0.505 | 0.833 | -1.402 | -0.7 | -0.8 | 1.3 | 0.0 |
| H16 | 0.434 | 0.041 | 1.606 | 0.434 | 0.041 | 1.606 | -0.3 | -0.5 | 0.4 | 0.0 |
| H17 | 1.343 | 2.559 | 0.080 | 1.343 | 2.559 | 0.080 | 0.0 | 0.0 | 0.1 | 0.0 |
| H18 | 1.631 | 2.374 | 4.080 | 1.631 | 2.374 | 4.080 | -0.5 | -0.1 | 0.1 | 0.0 |
| H19 | 1.877 | 0.832 | 3.228 | 1.877 | 0.832 | 3.228 | 0.6 | -1.6 | -0.1 | 0.0 |
| H20 | 0.239 | 1.511 | 3.382 | 0.239 | 1.511 | 3.382 | 0.0 | 0.0 | -0.2 | 0.0 |

Sum of the work: 13.8 kJ/mol. Energy above the relaxed shape: 15.3 kJ/mol